## Electron affinities of radicals (computed, isolated molecules, 298.15 K, from a machine-learned potential, ±3 kJ/mol)

radical	anion	electron affinity (kJ/mol)
CP(C)n1ncnc1[NH]	CP(C)n1ncnc1[NH-]	228
CP(C)c1noc([N]NC(C)(C)C(=O)O)n1	CP(C)c1noc([N-]NC(C)(C)C(=O)O)n1	264
CP(C)c1nscc1C([O])n1cncn1	CP(C)c1nscc1C([O-])n1cncn1	342